**Computed electron affinities of radicals (gas phase, 298.15 K, from a machine-learned potential, ±0.5 kcal/mol)**

radical,anion,electron affinity (kcal/mol)
[CH2]S(=O)CC(=O)OC,[CH2-]S(=O)CC(=O)OC,46.5
[O]Cc1ncccc1F,[O-]Cc1ncccc1F,48.9
COC(=O)[CH]S(C)=O,COC(=O)[CH-]S(C)=O,59.7
[C]#CCC=NCC#C,[C-]#CCC=NCC#C,73.2
[C]#CCN=CCC#C,[C-]#CCN=CCC#C,74.1